**Computed bond strengths (isolated molecules, 298.15 K, machine-learned potential, ±2 kJ/mol)**

COC(=O)C1CC(C(C)(C)C)CCC1=O

{"bond": "C-C", "radicals_formed": "CO[C]=O + CC(C)(C)C1C[CH]C(=O)CC1", "bond_dissociation_enthalpy_kj_per_mol": 348}
{"bond": "C-C", "radicals_formed": "COC(=O)C1C[CH]CCC1=O + C[C](C)C (tert-butyl radical)", "bond_dissociation_enthalpy_kj_per_mol": 350}
{"bond": "C-C", "radicals_formed": "COC(=O)C1CC([C](C)C)CCC1=O + [CH3] (methyl radical)", "bond_dissociation_enthalpy_kj_per_mol": 359}
{"bond": "C-O", "radicals_formed": "[CH3] (methyl radical) + CC(C)(C)C1CCC(=O)C(C([O])=O)C1", "bond_dissociation_enthalpy_kj_per_mol": 370}
{"bond": "C-H", "radicals_formed": "COC(=O)[C]1CC(C(C)(C)C)CCC1=O + [H] (hydrogen atom)", "bond_dissociation_enthalpy_kj_per_mol": 382}
{"bond": "C-H", "radicals_formed": "COC(=O)C1CC(C(C)(C)C)C[CH]C1=O + [H] (hydrogen atom)", "bond_dissociation_enthalpy_kj_per_mol": 382}
{"bond": "C-H", "radicals_formed": "COC(=O)C1C[C](C(C)(C)C)CCC1=O + [H] (hydrogen atom)", "bond_dissociation_enthalpy_kj_per_mol": 408}
{"bond": "C-H", "radicals_formed": "COC(=O)C1[CH]C(C(C)(C)C)CCC1=O + [H] (hydrogen atom)", "bond_dissociation_enthalpy_kj_per_mol": 411}
{"bond": "C-H", "radicals_formed": "COC(=O)C1CC(C(C)(C)C)[CH]CC1=O + [H] (hydrogen atom)", "bond_dissociation_enthalpy_kj_per_mol": 411}
{"bond": "C-H", "radicals_formed": "[CH2]OC(=O)C1CC(C(C)(C)C)CCC1=O + [H] (hydrogen atom)", "bond_dissociation_enthalpy_kj_per_mol": 417}
{"bond": "C-O", "radicals_formed": "C[O] (methoxy radical) + CC(C)(C)C1CCC(=O)C([C]=O)C1", "bond_dissociation_enthalpy_kj_per_mol": 424}
{"bond": "C-H", "radicals_formed": "[CH2]C(C)(C)C1CCC(=O)C(C(=O)OC)C1 + [H] (hydrogen atom)", "bond_dissociation_enthalpy_kj_per_mol": 426}

COC(=O)C1CC(C(N)=O)CCC1=O

{"bond": "C-C", "radicals_formed": "CO[C]=O + NC(=O)C1C[CH]C(=O)CC1", "bond_dissociation_enthalpy_kj_per_mol": 360}
{"bond": "C-C", "radicals_formed": "COC(=O)C1C[CH]CCC1=O + N[C]=O", "bond_dissociation_enthalpy_kj_per_mol": 362}
{"bond": "C-O", "radicals_formed": "[CH3] (methyl radical) + NC(=O)C1CCC(=O)C(C([O])=O)C1", "bond_dissociation_enthalpy_kj_per_mol": 373}
{"bond": "C-H", "radicals_formed": "COC(=O)[C]1CC(C(N)=O)CCC1=O + [H] (hydrogen atom)", "bond_dissociation_enthalpy_kj_per_mol": 385}
{"bond": "C-H", "radicals_formed": "COC(=O)C1CC(C(N)=O)C[CH]C1=O + [H] (hydrogen atom)", "bond_dissociation_enthalpy_kj_per_mol": 387}
{"bond": "C-H", "radicals_formed": "COC(=O)C1C[C](C(N)=O)CCC1=O + [H] (hydrogen atom)", "bond_dissociation_enthalpy_kj_per_mol": 390}
{"bond": "C-H", "radicals_formed": "COC(=O)C1CC(C(N)=O)[CH]CC1=O + [H] (hydrogen atom)", "bond_dissociation_enthalpy_kj_per_mol": 411}
{"bond": "C-H", "radicals_formed": "COC(=O)C1[CH]C(C(N)=O)CCC1=O + [H] (hydrogen atom)", "bond_dissociation_enthalpy_kj_per_mol": 412}
{"bond": "C-N", "radicals_formed": "COC(=O)C1CC([C]=O)CCC1=O + [NH2] (amino radical)", "bond_dissociation_enthalpy_kj_per_mol": 417}
{"bond": "C-H", "radicals_formed": "[CH2]OC(=O)C1CC(C(N)=O)CCC1=O + [H] (hydrogen atom)", "bond_dissociation_enthalpy_kj_per_mol": 418}
{"bond": "C-O", "radicals_formed": "C[O] (methoxy radical) + NC(=O)C1CCC(=O)C([C]=O)C1", "bond_dissociation_enthalpy_kj_per_mol": 421}
{"bond": "N-H", "radicals_formed": "COC(=O)C1CC(C([NH])=O)CCC1=O + [H] (hydrogen atom)", "bond_dissociation_enthalpy_kj_per_mol": 471}

COC(=O)C1CC(C)CCC1=O

{"bond": "C-C", "radicals_formed": "CO[C]=O + CC1C[CH]C(=O)CC1", "bond_dissociation_enthalpy_kj_per_mol": 349}
{"bond": "C-O", "radicals_formed": "[CH3] (methyl radical) + CC1CCC(=O)C(C([O])=O)C1", "bond_dissociation_enthalpy_kj_per_mol": 371}
{"bond": "C-C", "radicals_formed": "COC(=O)C1C[CH]CCC1=O + [CH3] (methyl radical)", "bond_dissociation_enthalpy_kj_per_mol": 375}
{"bond": "C-H", "radicals_formed": "COC(=O)[C]1CC(C)CCC1=O + [H] (hydrogen atom)", "bond_dissociation_enthalpy_kj_per_mol": 384}
{"bond": "C-H", "radicals_formed": "COC(=O)C1CC(C)C[CH]C1=O + [H] (hydrogen atom)", "bond_dissociation_enthalpy_kj_per_mol": 384}
{"bond": "C-H", "radicals_formed": "COC(=O)C1C[C](C)CCC1=O + [H] (hydrogen atom)", "bond_dissociation_enthalpy_kj_per_mol": 408}
{"bond": "C-H", "radicals_formed": "COC(=O)C1CC(C)[CH]CC1=O + [H] (hydrogen atom)", "bond_dissociation_enthalpy_kj_per_mol": 415}
{"bond": "C-H", "radicals_formed": "COC(=O)C1[CH]C(C)CCC1=O + [H] (hydrogen atom)", "bond_dissociation_enthalpy_kj_per_mol": 416}
{"bond": "C-H", "radicals_formed": "[CH2]OC(=O)C1CC(C)CCC1=O + [H] (hydrogen atom)", "bond_dissociation_enthalpy_kj_per_mol": 417}
{"bond": "C-O", "radicals_formed": "C[O] (methoxy radical) + CC1CCC(=O)C([C]=O)C1", "bond_dissociation_enthalpy_kj_per_mol": 419}
{"bond": "C-H", "radicals_formed": "[CH2]C1CCC(=O)C(C(=O)OC)C1 + [H] (hydrogen atom)", "bond_dissociation_enthalpy_kj_per_mol": 428}